# Calculated electron affinities of radicals (isolated molecules, 298.15 K, from a machine-learned potential, ±2 kJ/mol)

radical	anion	electron affinity (kJ/mol)
O=CCOC(=O)[C](O)O	O=CCOC(=O)[C-](O)O	126
[CH2]C(=O)C=CF	[CH2-]C(=O)C=CF	208
CS(=O)[C]1COC(=O)C1[Si](C)(C)C	CS(=O)[C-]1COC(=O)C1[Si](C)(C)C	209
[CH2]S(=O)C1COC(=O)C1[Si](C)(C)C	[CH2-]S(=O)C1COC(=O)C1[Si](C)(C)C	223
CS(=O)C1COC(=O)[C]1[Si](C)(C)C	CS(=O)C1COC(=O)[C-]1[Si](C)(C)C	264
O=C[CH]OC(=O)C(O)O	O=C[CH-]OC(=O)C(O)O	272
[O]C(O)C(=O)OCC=O	O=CCOC(=O)C([O-])O	301
[C]#Cc1coc(C=C)n1	[C-]#Cc1coc(C=C)n1	313